## Bonds broken and formed, computed (gas phase, 298.15 K, bond dissociation enthalpies in kJ/mol, ±2 kJ/mol)

O=CC=CC(=O)O + chloromethane (CCl) → acetaldehyde (CC=O) + O=C(O)C=CCl: ΔH -2 kJ/mol
  broken: C-C in O=CC=CC(=O)O 401, C-Cl in chloromethane (CCl) 350
  formed: C-C in acetaldehyde (CC=O) 353, C-Cl in O=C(O)C=CCl 400